Calculated electron affinities of radicals (isolated molecules, 298.15 K, machine-learned potential, ±0.6 kcal/mol)

radical	anion	electron affinity (kcal/mol)
CC(=O)[CH]NC(=O)c1cccc(NC(C)=O)c1	CC(=O)[CH-]NC(=O)c1cccc(NC(C)=O)c1	47.3
[CH2]C(=O)NCNC(=O)c1cccc(C(C)C)c1	[CH2-]C(=O)NCNC(=O)c1cccc(C(C)C)c1	47.3
CC(=O)CNC(=O)c1cccc([NH])c1	CC(=O)CNC(=O)c1cccc([NH-])c1	47.5
CC(=O)[CH]NC(=O)c1cccc(F)c1	CC(=O)[CH-]NC(=O)c1cccc(F)c1	48.2
[CH2]C(=O)NCNC(=O)c1cccc(C(=O)O)c1	[CH2-]C(=O)NCNC(=O)c1cccc(C(=O)O)c1	49.4
[CH2]C(=O)NCNC(=O)c1cccc(C(C)(C)C)c1	[CH2-]C(=O)NCNC(=O)c1cccc(C(C)(C)C)c1	49.6
[CH2]C(=O)NCNC(=O)c1cccc(Br)c1	[CH2-]C(=O)NCNC(=O)c1cccc(Br)c1	50.1
CC(=O)[CH]NC(=O)c1cccc([N+](=O)[O-])c1	CC(=O)[CH-]NC(=O)c1cccc([N+](=O)[O-])c1	52.8
[CH2]C(=O)Nc1cccc(C(=O)NCC(C)=O)c1	[CH2-]C(=O)Nc1cccc(C(=O)NCC(C)=O)c1	53.2
[CH2]C(=O)NCNC(=O)c1cccc(C#N)c1	[CH2-]C(=O)NCNC(=O)c1cccc(C#N)c1	53.4
[CH2]C(=O)CNC(=O)c1cccc(N(C)C)c1	[CH2-]C(=O)CNC(=O)c1cccc(N(C)C)c1	55.2
[CH2]C(=O)CNC(=O)c1cccc(N)c1	[CH2-]C(=O)CNC(=O)c1cccc(N)c1	55.5
[CH2]C(=O)CNC(=O)c1cccc(S)c1	[CH2-]C(=O)CNC(=O)c1cccc(S)c1	58.3
[CH2]C(=O)CNC(=O)c1cccc(F)c1	[CH2-]C(=O)CNC(=O)c1cccc(F)c1	58.7
[CH2]C(=O)CNC(=O)c1cccc(NC(C)=O)c1	[CH2-]C(=O)CNC(=O)c1cccc(NC(C)=O)c1	58.8
[CH2]C(=O)CNC(=O)c1cccc([N+](=O)[O-])c1	[CH2-]C(=O)CNC(=O)c1cccc([N+](=O)[O-])c1	62.3
CC(=O)CNC(=O)c1cccc([S])c1	CC(=O)CNC(=O)c1cccc([S-])c1	62.5
CC(=O)CNC(=O)c1cccc([N]C(C)=O)c1	CC(=O)CNC(=O)c1cccc([N-]C(C)=O)c1	71.2
CC(=O)C[N]C(=O)c1cccc(N(C)C)c1	CC(=O)C[N-]C(=O)c1cccc(N(C)C)c1	74.2
CC(=O)C[N]C(=O)c1cccc(N)c1	CC(=O)C[N-]C(=O)c1cccc(N)c1	74.9
CC(=O)[N]CNC(=O)c1cccc(C(C)C)c1	CC(=O)[N-]CNC(=O)c1cccc(C(C)C)c1	75.3
CC(=O)[N]CNC(=O)c1cccc(C(C)(C)C)c1	CC(=O)[N-]CNC(=O)c1cccc(C(C)(C)C)c1	75.7
CC(=O)NC[N]C(=O)c1cccc(C(C)C)c1	CC(=O)NC[N-]C(=O)c1cccc(C(C)C)c1	78.1
CC(=O)NC[N]C(=O)c1cccc(C(C)(C)C)c1	CC(=O)NC[N-]C(=O)c1cccc(C(C)(C)C)c1	78.3
CC(=O)NCNC(=O)c1cccc(C([NH])=O)c1	CC(=O)NCNC(=O)c1cccc(C([NH-])=O)c1	78.4
CC(=O)[N]CNC(=O)c1cccc(C(=O)O)c1	CC(=O)[N-]CNC(=O)c1cccc(C(=O)O)c1	78.4
CC(=O)[N]CNC(=O)c1cccc(Br)c1	CC(=O)[N-]CNC(=O)c1cccc(Br)c1	78.8
CC(=O)C[N]C(=O)c1cccc(NC(C)=O)c1	CC(=O)C[N-]C(=O)c1cccc(NC(C)=O)c1	79.2
CC(=O)C[N]C(=O)c1cccc(S)c1	CC(=O)C[N-]C(=O)c1cccc(S)c1	79.5
CC(=O)[N]CNC(=O)c1cccc(C(N)=O)c1	CC(=O)[N-]CNC(=O)c1cccc(C(N)=O)c1	79.7
CC(=O)C[N]C(=O)c1cccc(F)c1	CC(=O)C[N-]C(=O)c1cccc(F)c1	80.0
CC(=O)[N]CNC(=O)c1cccc(C#N)c1	CC(=O)[N-]CNC(=O)c1cccc(C#N)c1	82.0
CC(=O)NC[N]C(=O)c1cccc(C(=O)O)c1	CC(=O)NC[N-]C(=O)c1cccc(C(=O)O)c1	83.1
CC(=O)NC[N]C(=O)c1cccc(Br)c1	CC(=O)NC[N-]C(=O)c1cccc(Br)c1	83.2
CC(=O)NC[N]C(=O)c1cccc(C(N)=O)c1	CC(=O)NC[N-]C(=O)c1cccc(C(N)=O)c1	84.2
CC(=O)C[N]C(=O)c1cccc([N+](=O)[O-])c1	CC(=O)C[N-]C(=O)c1cccc([N+](=O)[O-])c1	85.6
CC(=O)NC[N]C(=O)c1cccc(C#N)c1	CC(=O)NC[N-]C(=O)c1cccc(C#N)c1	86.8
CC(=O)NCNC(=O)c1cccc(C([O])=O)c1	CC(=O)NCNC(=O)c1cccc(C(=O)[O-])c1	90.6